**Calculated vibrations (gas phase, harmonic)**

C[Si](C)(C)Nc1ccc2ccccc2c1C(=O)O, C14H17NO2Si

Harmonic vibrations (cm^-1): 25, 40, 61, 81, 88, 112, 131, 138, 153, 173, 182, 195, 214, 241, 247, 266, 304, 323, 363, 392, 410, 445, 497, 538, 546, 593, 608, 624, 649, 664, 682, 696, 700, 719, 725, 733, 761, 770, 774, 789, 811, 817, 836, 861, 866, 872, 880, 891, 967, 984, 999, 1004, 1041, 1066, 1150, 1176, 1182, 1203, 1243, 1278, 1294, 1295, 1300, 1311, 1330, 1384, 1397, 1414, 1456, 1459, 1460, 1463, 1468, 1469, 1474, 1480, 1523, 1558, 1612, 1650, 1669, 1732, 3029, 3030, 3031, 3108, 3110, 3115, 3117, 3120, 3120, 3173, 3176, 3186, 3206, 3213, 3266, 3467, 3763
Zero-point energy: 7.638 eV
Entropy at 298.15 K (vibrations below 60 cm^-1 counted as 60): 578.6 J/(mol K)
Rotational constants (GHz): 0.707, 0.238, 0.190

CS[C@@H](O[C@H]1NCCC[C@@H]1N(C)C)c1ncc(C#N)[nH]1, C13H21N5OS

Harmonic vibrations (cm^-1): 24, 42, 55, 68, 70, 93, 110, 118, 137, 156, 168, 180, 192, 222, 242, 264, 281, 297, 304, 316, 343, 362, 415, 433, 458, 483, 490, 492, 519, 553, 576, 584, 620, 653, 689, 731, 786, 805, 841, 846, 869, 880, 888, 942, 955, 957, 979, 995, 1001, 1023, 1033, 1051, 1056, 1068, 1084, 1114, 1124, 1138, 1153, 1163, 1182, 1199, 1209, 1232, 1258, 1274, 1292, 1297, 1300, 1316, 1319, 1334, 1353, 1359, 1367, 1379, 1392, 1394, 1403, 1424, 1449, 1470, 1475, 1476, 1484, 1491, 1491, 1495, 1498, 1504, 1509, 1516, 1526, 1531, 1607, 2273, 2974, 2978, 2998, 3024, 3030, 3032, 3039, 3047, 3066, 3078, 3083, 3085, 3086, 3098, 3101, 3122, 3128, 3140, 3150, 3263, 3500
Zero-point energy: 9.398 eV
Entropy at 298.15 K (vibrations below 60 cm^-1 counted as 60): 610.6 J/(mol K)
Rotational constants (GHz): 0.376, 0.275, 0.188

C[C@@H](C[N+](=O)[O-])OC(=O)Cc1ccc(Cl)cc1, C11H12ClNO4

Harmonic vibrations (cm^-1): 10, 18, 26, 34, 52, 75, 100, 140, 181, 189, 228, 243, 296, 325, 353, 385, 396, 415, 421, 477, 497, 507, 606, 630, 642, 677, 712, 747, 780, 827, 841, 843, 878, 917, 939, 960, 965, 970, 984, 999, 1037, 1115, 1120, 1124, 1145, 1156, 1185, 1198, 1224, 1260, 1286, 1310, 1319, 1328, 1346, 1392, 1402, 1417, 1420, 1440, 1473, 1483, 1496, 1511, 1531, 1620, 1623, 1646, 1800, 3049, 3084, 3100, 3116, 3132, 3146, 3149, 3176, 3184, 3185, 3212, 3214
Zero-point energy: 6.041 eV
Entropy at 298.15 K (vibrations below 60 cm^-1 counted as 60): 549.9 J/(mol K)
Rotational constants (GHz): 0.877, 0.174, 0.168

C/C(=C/c1ccc(C)cc1)[C@@H]1CO1, C12H14O

Harmonic vibrations (cm^-1): 20, 35, 53, 77, 135, 179, 227, 236, 266, 314, 321, 347, 399, 418, 502, 513, 593, 601, 650, 722, 753, 792, 814, 836, 860, 864, 889, 936, 971, 984, 993, 1009, 1040, 1058, 1064, 1068, 1112, 1132, 1163, 1186, 1205, 1220, 1241, 1259, 1294, 1316, 1343, 1362, 1416, 1417, 1434, 1449, 1490, 1496, 1500, 1505, 1532, 1553, 1612, 1662, 1702, 3032, 3038, 3094, 3104, 3114, 3127, 3129, 3137, 3162, 3166, 3171, 3183, 3190, 3207
Zero-point energy: 6.199 eV
Entropy at 298.15 K (vibrations below 60 cm^-1 counted as 60): 468.8 J/(mol K)
Rotational constants (GHz): 1.843, 0.406, 0.352